## Dissociation curves (calculated, gas phase, molecules kept rigid in the shapes that they have in contact, zero with the same shapes far apart, machine-learned potential, ±0.4 kJ/mol)

### C=NC(=O)CBr and tetrahydrofuran, C1CCOC1, C···O

distance (Å),interaction energy (kJ/mol)
2.43,-14
2.63,-27
2.83,-30
3.03,-29
3.23,-25
3.53,-20
3.83,-15
4.33,-9
4.83,-6
5.83,-3
6.83,-1
8.83,0

### CC(=O)SCN and 2-pyridone, O=c1cccc[nH]1, N···H

distance (Å),interaction energy (kJ/mol)
1.54,-23
1.74,-43
1.94,-48
2.14,-45
2.34,-40
2.64,-31
2.94,-23
3.44,-14
3.94,-9
4.94,-4
5.94,-2
7.94,-1

### C#CCC(C)=S and pyrrole, c1cc[nH]c1, C···N

distance (Å),interaction energy (kJ/mol)
2.85,-12
3.05,-22
3.25,-24
3.45,-23
3.65,-20
3.95,-15
4.25,-12
4.75,-7
5.25,-4
6.25,-2
7.25,-1
9.25,0

### NC(=O)C[SiH3] and fluoroform, FC(F)F, Si···F

distance (Å),interaction energy (kJ/mol)
3.24,-19
3.44,-25
3.64,-26
3.84,-25
4.04,-23
4.34,-19
4.64,-15
5.14,-10
5.64,-7
6.64,-4
7.64,-2
9.64,-1